Bond dissociation enthalpy by substituent (computed, isolated molecules, 298.15 K, ±0.6 kcal/mol)

substituent: molecule, product, bond dissociation enthalpy (kcal/mol)
- 4-nitrophenyl: CCCC(=S)OCc1ccc([N+](=O)[O-])cc1, CCCC(=S)O[CH]c1ccc([N+](=O)[O-])cc1 + [H], 85.4
- 4-(trifluoromethyl)phenyl: CCCC(=S)OCc1ccc(C(F)(F)F)cc1, CCCC(=S)O[CH]c1ccc(C(F)(F)F)cc1 + [H], 86.2
- ethynyl: C#CCOC(=S)CCC, C#C[CH]OC(=S)CCC + [H], 87.8
- carboxy: CCCC(=S)OCC(=O)O, CCCC(=S)O[CH]C(=O)O + [H], 93.3
- dimethylphosphino: CCCC(=S)OCP(C)C, CCCC(=S)O[CH]P(C)C + [H], 94.8
- benzyl: CCCC(=S)OCCc1ccccc1, CCCC(=S)O[CH]Cc1ccccc1 + [H], 98.3
- methylsulfonyl: CCCC(=S)OCS(C)(=O)=O, CCCC(=S)O[CH]S(C)(=O)=O + [H], 98.4
- H: CCCC(=S)OC, [CH2]OC(=S)CCC + [H], 99.4